Calculated isomers of C9H7F3S (isolated molecules, 298.15 K, ±0.2 kcal/mol)

isomer,enthalpy above the lowest of these (kcal/mol)
FC(F)(F)c1cccc(/C=C\S)c1,0.6
FC(F)(F)c1cccc(/C=C/S)c1,0.0